Calculated proton affinities (isolated molecules, 298.15 K, ±0.5 kcal/mol):

C#CN1CCOC(Br)C1

ion formed: atom | proton affinity (kcal/mol)
- C#C[NH+]1CCOC(Br)C1: N | 205.9
- C#CN1CC[OH+]C(Br)C1: O | 183.6

C#CN1CCOC(C#N)C1

- C#C[NH+]1CCOC(C#N)C1: N | 200.8
- C#CN1CCOC(C#[NH+])C1: N | 188.9
- C#CN1CC[OH+]C(C#N)C1: O | 178.4

C#CN1CCOC(C(=O)O)C1

- C#C[NH+]1CCOC(C(=O)O)C1: N | 210.3
- C#CN1CCOC(C(O)=[OH+])C1: O | 195.8
- C#CN1CC[OH+]C(C(=O)O)C1: O | 192.2

C#CN1CCOC(C(=O)OC)C1

- C#C[NH+]1CCOC(C(=O)OC)C1: N | 214.6
- C#CN1CCOC(C(=[OH+])OC)C1: O | 203.8
- C#CN1CC[OH+]C(C(=O)OC)C1: O | 198.3

C#CN1CCOC(C(C)(C)C)C1

- C#C[NH+]1CCOC(C(C)(C)C)C1: N | 210.3
- C#CN1CC[OH+]C(C(C)(C)C)C1: O | 197.3

C#CN1CCOC(C(C)=O)C1

- C#CN1CCOC(C(C)=[OH+])C1: O | 201.8
- C#CN1CC[OH+]C(C(C)=O)C1: O | 196.6

C#CN1CCOC(C(F)(F)F)C1

- C#C[NH+]1CCOC(C(F)(F)F)C1: N | 201.6
- C#CN1CC[OH+]C(C(F)(F)F)C1: O | 181.0

C#CN1CCOC(C(N)=O)C1

- C#CN1CCOC(C(N)=[OH+])C1: O | 212.5
- C#C[NH+]1CCOC(C(N)=O)C1: N | 209.7